Bonds broken and formed, computed (isolated molecules, 298.15 K, bond dissociation enthalpies in kcal/mol, ±0.6 kcal/mol)

CSc1cc(Br)cc(C2CC2)c1 + chloromethane (CCl) → bromomethane (CBr) + CSc1cc(Cl)cc(C2CC2)c1; broken Br-C in CSc1cc(Br)cc(C2CC2)c1 82.2, C-Cl in chloromethane (CCl) 83.6; formed Br-C in bromomethane (CBr) 70.2, C-Cl in CSc1cc(Cl)cc(C2CC2)c1 96.9; ΔH 165.8 - 167.1 = -1.3 kcal/mol